Computed positions (bohr), molecules relaxed and distorted. Atoms in the order of the SMILES, hydrogens last

**C=C(C)NC(=S)N[S@@](C)=O**

0.0478 hartree higher:
atom  x (bohr)  y (bohr)  z (bohr)
C1    -1.244    -2.830    -2.451
C2    -0.935    -0.602    -3.410
C3    -0.464    -0.100    -6.178
N4    -0.985    1.580     -2.109
C5    -0.211    2.150     0.259
S6    -0.344    4.960     1.735
N7    0.865     0.132     1.797
S8    2.764     0.634     4.437
C9    0.343     0.493     6.659
O10   4.318     -1.841    4.539
H11   -1.152    -4.494    -3.695
H12   -1.968    -3.199    -0.471
H13   1.476     0.457     -6.478
H14   -1.794    0.994     -6.925
H15   -0.658    -2.064    -7.203
H16   -1.248    3.260     -2.848
H17   1.471     -1.477    0.917
H18   -0.900    2.121     6.272
H19   1.350     0.840     8.282
H20   -0.610    -1.260    6.573

Relaxed:
atom  x (bohr)  y (bohr)  z (bohr)
C1    -1.365    -2.922    -2.385
C2    -0.914    -0.647    -3.386
C3    -0.424    -0.233    -6.142
N4    -0.901    1.618     -1.992
C5    -0.104    2.100     0.407
S6    -0.335    4.989     1.624
N7    0.888     0.145     1.731
S8    2.840     0.653     4.313
C9    0.395     0.617     6.646
O10   4.150     -1.783    4.541
H11   -1.281    -4.569    -3.582
H12   -1.878    -3.185    -0.429
H13   1.452     0.565     -6.434
H14   -1.795    1.095     -6.922
H15   -0.575    -1.998    -7.177
H16   -1.420    3.208     -2.902
H17   1.371     -1.471    0.821
H18   -0.931    2.133     6.238
H19   1.318     0.918     8.459
H20   -0.491    -1.236    6.574

**C=CC1=C[C@@H](c2ccc(C#N)cc2)C1**

Relaxed:
atom  x (bohr)  y (bohr)  z (bohr)
C1    -0.652    -6.902    4.826
C2    -1.367    -4.500    5.169
C3    -1.768    -2.769    3.095
C4    -2.451    -0.325    2.912
C5    -2.412    -0.287    0.048
C6    -0.577    1.463     -1.223
C7    -1.232    2.710     -3.450
C8    0.473     4.288     -4.666
C9    2.880     4.635     -3.650
C10   4.654     6.265     -4.890
N11   6.088     7.583     -5.891
C12   3.562     3.399     -1.419
C13   1.839     1.833     -0.224
C14   -1.576    -3.134    0.262
H15   -0.343    -7.645    2.946
H16   -0.363    -8.165    6.402
H17   -1.667    -3.775    7.061
H18   -2.889    1.124     4.285
H19   -4.276    -0.080    -0.810
H20   -3.098    2.443     -4.243
H21   -0.043    5.250     -6.391
H22   5.428     3.681     -0.641
H23   2.363     0.883     1.511
H24   -2.896    -4.483    -0.562
H25   0.321     -3.492    -0.456

0.0267 hartree higher:
atom  x (bohr)  y (bohr)  z (bohr)
C1    -0.642    -6.871    4.817
C2    -1.372    -4.567    5.192
C3    -1.757    -2.733    3.102
C4    -2.426    -0.325    2.917
C5    -2.391    -0.307    0.000
C6    -0.608    1.443     -1.225
C7    -1.312    2.705     -3.478
C8    0.424     4.245     -4.638
C9    2.889     4.619     -3.590
C10   4.627     6.311     -4.913
N11   6.112     7.570     -5.857
C12   3.447     3.445     -1.467
C13   1.882     1.831     -0.265
C14   -1.554    -3.160    0.290
H15   -0.336    -7.703    3.003
H16   -0.366    -8.092    6.392
H17   -1.689    -3.726    6.992
H18   -2.925    1.139     4.287
H19   -4.182    -0.016    -0.800
H20   -3.075    2.434     -4.187
H21   -0.028    5.198     -6.474
H22   5.442     3.717     -0.665
H23   2.412     0.890     1.468
H24   -2.874    -4.404    -0.550
H25   0.308     -3.530    -0.460